One bond to hydrogen stretched or pressed, calculated positions (bohr) and forces (hartree/bohr, ±0.00018). Atoms in the order of the SMILES, hydrogens last

molecule,bond,relaxed length (bohr),length (bohr),"force on H, away from its neighbour (hartree/bohr)",energy above the relaxed shape (hartree)
O=C(O)C/C=C/C=C\C=C\O,C4–H13,2.060,1.895,0.0723,0.0054
CC(O)(O)CCCO,C1–H9,2.057,2.469,-0.0771,0.0194
N#C/C=C/C=C\C=C/c1ccncc1,C4–H16,2.043,2.453,-0.0818,0.0205
CC(=O)/C=C/C=C\c1ccc(N)cc1,C6–H20,2.048,2.456,-0.0798,0.0200
CC#CCC(=S)c1ccc(Cl)cc1,C4–H17,2.067,1.902,0.0703,0.0053
Br[C@@H]1O[C@H]1C1CCC1,C6–H13,2.055,1.890,0.0729,0.0055

**O=C(O)C/C=C/C=C\C=C\O**

Positions:
O1 6.607 3.288 2.479
C2 4.965 3.049 4.028
O3 5.446 2.844 6.526
C4 2.165 2.983 3.512
C5 1.565 2.733 0.768
C6 0.039 0.944 -0.170
C7 -0.550 0.720 -2.834
C8 -2.033 -1.066 -3.893
C9 -3.320 -3.094 -2.587
C10 -4.711 -4.801 -3.841
O11 -5.981 -6.772 -2.807
H12 7.259 2.938 6.704
H13 1.399 1.577 4.525
H14 1.398 4.740 4.288
H15 2.441 4.084 -0.496
H16 -0.793 -0.409 1.127
H17 0.298 2.118 -4.065
H18 -2.297 -1.004 -5.922
H19 -3.154 -3.252 -0.552
H20 -4.943 -4.746 -5.868
H21 -5.733 -6.757 -1.008

Forces:
O1 -0.0002 0.0000 0.0006
C2 0.0011 0.0013 -0.0016
O3 -0.0007 -0.0002 0.0000
C4 0.0273 0.0505 -0.0359
C5 0.0009 0.0014 -0.0008
C6 0.0000 -0.0002 0.0012
C7 -0.0006 -0.0006 -0.0009
C8 0.0005 0.0007 0.0006
C9 -0.0002 -0.0004 -0.0003
C10 -0.0001 -0.0001 0.0004
O11 0.0000 0.0002 0.0000
H12 0.0003 0.0000 0.0000
H13 -0.0294 -0.0537 0.0384
H14 0.0007 0.0010 -0.0008
H15 -0.0001 -0.0001 -0.0003
H16 0.0001 0.0001 -0.0003
H17 0.0001 0.0000 0.0001
H18 0.0000 -0.0001 -0.0001
H19 0.0000 0.0000 0.0000
H20 0.0000 0.0001 -0.0003
H21 0.0000 -0.0001 0.0000

**CC(O)(O)CCCO**

Positions:
C1 4.116 -0.121 2.448
C2 1.397 0.267 1.621
O3 1.240 2.773 0.790
O4 -0.276 -0.142 3.676
C5 0.648 -1.662 -0.393
C6 -2.132 -1.711 -1.188
C7 -2.955 0.263 -3.089
O8 -3.210 2.653 -1.847
H9 4.706 1.594 4.124
H10 4.348 -1.986 3.278
H11 5.386 0.083 0.844
H12 -0.404 3.014 0.016
H13 0.025 1.206 4.854
H14 1.859 -1.355 -2.036
H15 1.122 -3.519 0.370
H16 -2.503 -3.546 -2.058
H17 -3.340 -1.583 0.475
H18 -4.775 -0.272 -3.898
H19 -1.574 0.406 -4.620
H20 -3.589 3.920 -3.085

Forces:
C1 0.0144 0.0455 0.0443
C2 0.0007 0.0044 0.0046
O3 -0.0003 -0.0004 -0.0006
O4 -0.0004 -0.0002 -0.0007
C5 0.0018 -0.0006 -0.0001
C6 -0.0003 -0.0002 -0.0004
C7 0.0004 0.0004 0.0001
O8 -0.0001 0.0002 -0.0001
H9 -0.0183 -0.0537 -0.0522
H10 0.0008 0.0021 0.0028
H11 0.0014 0.0028 0.0021
H12 -0.0002 0.0000 -0.0001
H13 0.0006 -0.0001 -0.0002
H14 -0.0003 -0.0001 0.0001
H15 -0.0001 0.0001 -0.0001
H16 0.0003 0.0003 0.0002
H17 -0.0001 0.0000 0.0002
H18 -0.0001 -0.0002 0.0000
H19 0.0000 -0.0001 0.0000
H20 0.0000 -0.0002 0.0001

**N#C/C=C/C=C\C=C/c1ccncc1**

Positions:
N1 -9.594 -5.919 5.622
C2 -8.657 -4.247 4.562
C3 -7.533 -2.170 3.266
C4 -5.097 -2.201 2.527
C5 -3.944 -0.102 1.220
C6 -1.512 0.014 0.446
C7 0.373 -1.944 0.783
C8 2.769 -1.739 -0.032
C9 3.793 0.498 -1.368
C10 4.898 2.492 -0.052
C11 5.854 4.536 -1.394
N12 5.785 4.723 -3.910
C13 4.724 2.805 -5.159
C14 3.717 0.678 -3.993
H15 -8.731 -0.556 2.902
H16 -3.753 -4.194 3.018
H17 -5.155 1.508 0.849
H18 -0.898 1.713 -0.512
H19 -0.164 -3.667 1.741
H20 4.065 -3.292 0.294
H21 5.009 2.456 1.987
H22 6.714 6.103 -0.401
H23 4.677 2.978 -7.196
H24 2.880 -0.811 -5.115

Forces:
N1 -0.0001 -0.0003 0.0001
C2 -0.0002 0.0004 0.0000
C3 0.0025 -0.0046 0.0012
C4 0.0394 -0.0584 0.0145
C5 0.0028 -0.0032 0.0009
C6 0.0002 -0.0006 0.0001
C7 0.0006 0.0003 -0.0003
C8 0.0004 0.0002 -0.0001
C9 0.0003 0.0000 -0.0001
C10 -0.0001 -0.0004 0.0006
C11 0.0000 0.0003 -0.0004
N12 -0.0001 0.0000 0.0001
C13 0.0003 0.0004 0.0002
C14 -0.0004 -0.0007 -0.0002
H15 0.0006 0.0005 -0.0004
H16 -0.0459 0.0658 -0.0158
H17 -0.0004 -0.0007 0.0004
H18 0.0001 0.0002 -0.0001
H19 0.0003 0.0003 -0.0003
H20 -0.0003 0.0002 0.0000
H21 0.0000 0.0001 -0.0001
H22 0.0001 0.0000 0.0000
H23 -0.0001 0.0000 -0.0002
H24 0.0001 0.0002 0.0002

**CC(=O)/C=C/C=C\c1ccc(N)cc1**

Positions:
C1 -7.031 -1.102 -0.452
C2 -7.326 -0.402 2.300
O3 -9.409 -0.227 3.262
C4 -5.048 0.082 3.827
C5 -2.669 -0.059 2.935
C6 -0.461 0.333 4.498
C7 1.953 0.407 3.680
C8 2.843 0.346 1.059
C9 5.078 -0.943 0.473
C10 5.989 -1.059 -1.978
C11 4.711 0.161 -3.940
N12 5.560 -0.040 -6.422
C13 2.515 1.509 -3.368
C14 1.606 1.599 -0.912
H15 -8.891 -1.450 -1.242
H16 -6.114 0.421 -1.490
H17 -5.866 -2.786 -0.656
H18 -5.411 0.572 5.782
H19 -2.359 -0.553 0.974
H20 -0.864 0.517 6.914
H21 3.422 0.498 5.107
H22 6.104 -1.892 1.968
H23 7.705 -2.097 -2.383
H24 7.418 -0.401 -6.600
H25 5.007 1.373 -7.568
H26 1.530 2.508 -4.857
H27 -0.054 2.720 -0.510

Forces:
C1 -0.0007 -0.0004 0.0006
C2 0.0010 0.0003 -0.0011
O3 -0.0008 0.0000 0.0004
C4 -0.0003 -0.0003 -0.0004
C5 -0.0022 0.0008 0.0056
C6 -0.0103 0.0051 0.0692
C7 -0.0005 0.0003 0.0059
C8 0.0000 -0.0001 -0.0007
C9 0.0000 -0.0002 0.0002
C10 0.0000 0.0000 0.0005
C11 -0.0003 0.0001 0.0002
N12 0.0000 0.0006 -0.0006
C13 0.0003 -0.0002 -0.0006
C14 -0.0004 0.0003 -0.0003
H15 0.0001 0.0002 -0.0001
H16 0.0003 0.0004 -0.0002
H17 0.0002 -0.0003 -0.0001
H18 0.0004 -0.0001 0.0000
H19 0.0009 -0.0001 0.0000
H20 0.0127 -0.0060 -0.0786
H21 -0.0002 0.0000 -0.0006
H22 -0.0001 0.0002 -0.0002
H23 -0.0001 0.0000 0.0001
H24 -0.0001 0.0000 0.0001
H25 0.0000 -0.0004 0.0003
H26 0.0001 -0.0001 0.0002
H27 -0.0001 0.0001 0.0001

**CC#CCC(=S)c1ccc(Cl)cc1**

Positions:
C1 -2.379 -6.898 -0.350
C2 -2.957 -4.291 0.337
C3 -3.435 -2.136 0.904
C4 -3.949 0.478 1.642
C5 -1.609 1.799 2.657
S6 -1.572 2.744 5.587
C7 0.522 2.178 0.894
C8 0.286 1.608 -1.677
C9 2.281 1.991 -3.339
C10 4.545 2.941 -2.420
Cl11 7.044 3.401 -4.470
C12 4.838 3.519 0.128
C13 2.833 3.139 1.762
H14 -0.560 -7.009 -1.305
H15 -3.816 -7.654 -1.613
H16 -2.302 -8.090 1.322
H17 -4.616 1.452 0.151
H18 -5.390 0.529 3.105
H19 -1.450 0.832 -2.415
H20 2.091 1.551 -5.321
H21 6.617 4.250 0.807
H22 3.029 3.580 3.745

Forces:
C1 -0.0002 0.0001 -0.0009
C2 0.0000 -0.0002 -0.0001
C3 0.0005 -0.0011 0.0009
C4 0.0225 -0.0334 0.0515
C5 0.0012 -0.0006 0.0013
S6 0.0002 0.0004 0.0002
C7 -0.0001 0.0004 0.0012
C8 -0.0001 -0.0004 -0.0008
C9 0.0000 0.0001 0.0005
C10 -0.0002 0.0000 0.0001
Cl11 0.0000 0.0001 0.0000
C12 -0.0002 -0.0002 -0.0002
C13 -0.0001 -0.0001 -0.0004
H14 -0.0001 0.0000 0.0001
H15 0.0003 0.0001 0.0003
H16 0.0001 -0.0003 0.0005
H17 -0.0244 0.0358 -0.0554
H18 0.0005 -0.0008 0.0012
H19 0.0000 0.0001 0.0001
H20 -0.0001 -0.0001 -0.0003
H21 0.0002 0.0001 0.0000
H22 0.0000 0.0000 0.0000

**Br[C@@H]1O[C@H]1C1CCC1**

Positions:
Br1 -6.237 -1.301 -4.618
C2 -3.778 -1.163 -1.962
O3 -3.803 0.976 -0.427
C4 -1.666 0.592 -2.105
C5 0.814 0.090 -0.858
C6 1.956 2.216 0.795
C7 2.907 0.150 2.622
C8 0.926 -1.660 1.475
H9 -3.646 -2.972 -1.016
H10 -1.668 1.893 -3.687
H11 2.169 -0.516 -2.291
H12 0.452 3.331 1.653
H13 3.226 3.369 0.001
H14 2.798 0.532 4.637
H15 4.821 -0.441 2.150
H16 1.460 -3.623 1.176
H17 -0.843 -1.571 2.523

Forces:
Br1 0.0000 0.0000 -0.0001
C2 -0.0001 -0.0011 0.0003
O3 0.0002 0.0002 0.0000
C4 -0.0003 -0.0004 0.0005
C5 -0.0004 -0.0002 0.0009
C6 -0.0474 -0.0412 0.0294
C7 -0.0008 -0.0004 0.0006
C8 0.0004 -0.0009 -0.0001
H9 0.0000 0.0007 -0.0004
H10 0.0000 0.0002 -0.0004
H11 0.0002 0.0001 -0.0001
H12 -0.0007 -0.0011 0.0005
H13 0.0494 0.0439 -0.0308
H14 -0.0001 -0.0002 -0.0003
H15 0.0000 0.0002 -0.0002
H16 -0.0003 0.0001 0.0001
H17 -0.0001 0.0001 0.0001